Reaction thermochemistry, calculated (isolated molecules, 298.15 K, ±0.8 kcal/mol)

reaction	heat of reaction (kcal/mol)
CC(C)c1ncccc1-c1ccccc1 + ClCl -> CC(CCl)c1ncccc1-c1ccccc1 + Cl	-30.1
CC(C)c1ncccc1-c1ccccc1 + O[N+](=O)[O-] -> CC(C)c1ncccc1-c1ccccc1[N+](=O)[O-] + O	-27.6
CC(C)c1ncccc1-c1ccccc1 + ClCl -> CC(C)(Cl)c1ncccc1-c1ccccc1 + Cl	-27.4
CC(C)c1ncccc1-c1ccccc1 + ClCl -> CC(C)c1ncccc1-c1cccc(Cl)c1 + Cl	-29.4
CC(C)c1ncccc1-c1ccccc1 + ClCl -> CC(C)c1ncc(Cl)cc1-c1ccccc1 + Cl	-28.3
CC(C)c1ncccc1-c1ccccc1 + C -> CCC + Cc1ncccc1-c1ccccc1	4.6
CC(C)c1ncccc1-c1ccccc1 + O[N+](=O)[O-] -> CC(C)c1ncccc1-c1ccc([N+](=O)[O-])cc1 + O	-30.4
CC(=O)OCCc1ccc(F)cc1 + O -> CC(=O)O + OCCc1ccc(F)cc1	3.7
CC(=O)OCCc1ccc(F)cc1 + ClCl -> CC(=O)OCC(Cl)c1ccc(F)cc1 + Cl	-28.8
CC(=O)OCCc1ccc(F)cc1 + O[N+](=O)[O-] -> CC(=O)OCCc1ccc(F)cc1[N+](=O)[O-] + O	-27.2
CC(=O)OCCc1ccc(F)cc1 + ClCl -> CC(=O)OC(Cl)Cc1ccc(F)cc1 + Cl	-30.8
CC(=O)OCCc1ccc(F)cc1 + ClCl -> CC(=O)OCCc1ccc(F)c(Cl)c1 + Cl	-26.8
CC(=O)OCCc1ccc(F)cc1 + C -> CC + O=COCCc1ccc(F)cc1	10.0
CC(=O)OCCc1ccc(F)cc1 + C -> CCOC(C)=O + Cc1ccc(F)cc1	2.8
CC(=O)OCCc1ccc(F)cc1 + O[N+](=O)[O-] -> CC(=O)OCCc1ccc(F)c([N+](=O)[O-])c1 + O	-23.4
C#CCC=CC(=O)CCc1ccccc1 + O -> C#CCCC(O)C(=O)CCc1ccccc1	-12.6
C#CCC=CC(=O)CCc1ccccc1 + O -> C#CCC(O)CC(=O)CCc1ccccc1	-12.6
C#CCC=CC(=O)CCc1ccccc1 + Cl -> C#CCC(Cl)CC(=O)CCc1ccccc1	-15.2
C#CCC=CC(=O)CCc1ccccc1 + Br -> C#CCC(Br)CC(=O)CCc1ccccc1	-16.2
C#CCC=CC(=O)CCc1ccccc1 + Cl -> C#CCCC(Cl)C(=O)CCc1ccccc1	-13.6
C#CCC=CC(=O)CCc1ccccc1 + C=CC=C -> C#CCC1CC=CCC1C(=O)CCc1ccccc1	-39.8
C#CCC=CC(=O)CCc1ccccc1 + CO -> C#CCC=CC(O)(CCc1ccccc1)OC	-7.8
C#CCC=CC(=O)CCc1ccccc1 + ClCl -> C#CC(Cl)C=CC(=O)CCc1ccccc1 + Cl	-24.8
O=Cc1ccc2cccc(C(F)(F)F)c2c1 + C#N -> N#CC(O)c1ccc2cccc(C(F)(F)F)c2c1	-8.0
O=Cc1ccc2cccc(C(F)(F)F)c2c1 + ClCl -> O=Cc1ccc2c(Cl)ccc(C(F)(F)F)c2c1 + Cl	-27.0
O=Cc1ccc2cccc(C(F)(F)F)c2c1 + O -> OC(O)c1ccc2cccc(C(F)(F)F)c2c1	-3.3
O=Cc1ccc2cccc(C(F)(F)F)c2c1 + CO -> COC(O)c1ccc2cccc(C(F)(F)F)c2c1	-8.2
O=Cc1ccc2cccc(C(F)(F)F)c2c1 + C -> Cc1cccc2ccc(C=O)cc12 + FC(F)F	3.5
O=Cc1ccc2cccc(C(F)(F)F)c2c1 + CN -> CN=Cc1ccc2cccc(C(F)(F)F)c2c1 + O	-5.8
O=Cc1ccc2cccc(C(F)(F)F)c2c1 + O[N+](=O)[O-] -> O=Cc1ccc2cc([N+](=O)[O-])cc(C(F)(F)F)c2c1 + O	-28.0
O=Cc1ccc2cccc(C(F)(F)F)c2c1 + O[N+](=O)[O-] -> O=Cc1ccc2c([N+](=O)[O-])ccc(C(F)(F)F)c2c1 + O	-23.8
CC(C)CCC(C)F + ClCl -> CC(C)CC(Cl)C(C)F + Cl	-30.5
CC(C)CCC(C)F + ClCl -> CC(F)CCC(C)CCl + Cl	-28.8
CC(C)CCC(C)F + C -> CCC + CCCC(C)F	3.9
CC(C)CCC(C)F + C -> CCCC(C)C + CCF	7.3
O=Cc1cccc(CCCO)c1 + ClCl -> O=Cc1cccc(CC(Cl)CO)c1 + Cl	-32.2
O=Cc1cccc(CCCO)c1 + O[N+](=O)[O-] -> O=Cc1cc(CCCO)cc([N+](=O)[O-])c1 + O	-29.8
O=Cc1cccc(CCCO)c1 + OO -> O=C(O)c1cccc(CCCO)c1 + O	-87.1
O=Cc1cccc(CCCO)c1 + CN -> CN=Cc1cccc(CCCO)c1 + O	-4.8
O=Cc1cccc(CCCO)c1 -> C=CCc1cccc(C=O)c1 + O	9.4
O=Cc1cccc(CCCO)c1 + CO -> COC(O)c1cccc(CCCO)c1	-7.2
O=Cc1cccc(CCCO)c1 -> O=CCCc1cccc(C=O)c1 + [H][H]	17.0
O=Cc1cccc(CCCO)c1 + O[N+](=O)[O-] -> O=Cc1ccc([N+](=O)[O-])c(CCCO)c1 + O	-26.9